# Electron affinities of radicals, calculated (gas phase, 298.15 K, ±0.5 kcal/mol)

radical: anion | electron affinity (kcal/mol)
[NH]C(=O)c1cccc(NCF)c1: [NH-]C(=O)c1cccc(NCF)c1 | 71.5
NC(=O)c1cccc([N]CF)c1: NC(=O)c1cccc([N-]CF)c1 | 56.0
[NH]C(=O)c1cccc(NCO)c1: [NH-]C(=O)c1cccc(NCO)c1 | 72.5
NC(=O)c1cccc([N]CO)c1: NC(=O)c1cccc([N-]CO)c1 | 51.4
NC(=O)c1cccc(NC[O])c1: NC(=O)c1cccc(NC[O-])c1 | 62.4